# Calculated bonds broken and formed (gas phase, 298.15 K, bond dissociation enthalpies in kcal/mol, from a machine-learned potential, ±0.5 kcal/mol)

O=CCOC(=O)C(O)Cl + CCl -> COCC=O + O=C(Cl)C(O)Cl; broken O-C in O=CCOC(=O)C(O)Cl 101.8, C-Cl in CCl 83.6; formed O-C in COCC=O 84.0, C-Cl in O=C(Cl)C(O)Cl 84.3; ΔH 185.4 - 168.3 = 17.1 kcal/mol